## Reaction energies (computed, gas phase, 298.15 K, machine-learned potential, ±0.6 kcal/mol)

| reaction | reaction enthalpy (kcal/mol) |
| --- | --- |
| Fc1cc(S)ccn1 + O[N+](=O)[O-] → O=[N+]([O-])c1c(S)ccnc1F + O | -20.7 |
| Fc1cc(S)ccn1 + ClCl → Fc1cc(S)cc(Cl)n1 + Cl | -29.5 |
| Fc1ccnc(F)c1 + O[N+](=O)[O-] → O=[N+]([O-])c1c(F)ccnc1F + O | -16.3 |
| Fc1ccnc(F)c1 + ClCl → Fc1cc(F)c(Cl)cn1 + Cl | -24.9 |
| N#Cc1cc(F)ccn1 + ClCl → N#Cc1cc(F)c(Cl)cn1 + Cl | -25.2 |
| N#Cc1cc(F)ccn1 + O[N+](=O)[O-] → N#Cc1nccc(F)c1[N+](=O)[O-] + O | -15.4 |
| N#Cc1cc(N)ccn1 + ClCl → N#Cc1nccc(N)c1Cl + Cl | -27.8 |
| N#Cc1cc(N)ccn1 + ClCl → N#Cc1cc(N)c(Cl)cn1 + Cl | -29.2 |
| N#Cc1cc(O)ccn1 + O[N+](=O)[O-] → N#Cc1cc(O)c([N+](=O)[O-])cn1 + O | -29.4 |
| N#Cc1cc(S)ccn1 + O[N+](=O)[O-] → N#Cc1cc(S)c([N+](=O)[O-])cn1 + O | -23.7 |
| N#Cc1cc(S)ccn1 + O → NC(=O)c1cc(S)ccn1 | -25.3 |
| N#Cc1ccnc(F)c1 + ClCl → N#Cc1ccnc(F)c1Cl + Cl | -24.4 |
| N#Cc1ccnc(F)c1 + O → NC(=O)c1ccnc(F)c1 | -19.3 |
| NCc1cc(F)ccn1 + O[N+](=O)[O-] → NCc1cc(F)c([N+](=O)[O-])cn1 + O | -22.1 |
| NCc1cc(F)ccn1 + O[N+](=O)[O-] → NCc1nccc(F)c1[N+](=O)[O-] + O | -20.9 |
| NCc1cc(N)ccn1 + ClCl → NCc1nccc(N)c1Cl + Cl | -29.8 |
| NCc1cc(N)ccn1 + O[N+](=O)[O-] → NCc1nccc(N)c1[N+](=O)[O-] + O | -28.3 |
| NCc1cc(S)ccn1 + ClCl → NC(Cl)c1cc(S)ccn1 + Cl | -34.5 |
| NCc1cc(S)ccn1 + ClCl → NCc1nccc(S)c1Cl + Cl | -28.8 |
| NCc1ccnc(F)c1 + O[N+](=O)[O-] → NCc1cc(F)ncc1[N+](=O)[O-] + O | -26.6 |
| NCc1ccnc(F)c1 + ClCl → NCc1cc(F)ncc1Cl + Cl | -28.2 |
| NCc1ccnc(S)c1 + ClCl → NCc1cc(S)ncc1Cl + Cl | -28.7 |
| NCc1ccnc(S)c1 + O[N+](=O)[O-] → NCc1cc(S)nc([N+](=O)[O-])c1 + O | -28.5 |